## Conformers of C[C@H]1CS[C@@H](N)[C@H](S)[C@H]1N(C)C, calculated (isolated molecules, atoms numbered as in the SMILES, hydrogens last, ±0.4 kJ/mol)

conformer	shape	relative energy (kJ/mol)
1	S4-C5-N6-H20 -63°; C5-C7-S8-H23 -145°; C7-C9-N10-C11 -171°; C1 on C2 axial; N6 on C5 equatorial; S8 on C7 equatorial; N10 on C9 equatorial	0.0
2	S4-C5-N6-H20 -65°; C5-C7-S8-H23 41°; C7-C9-N10-C11 -101°; C1 on C2 axial; N6 on C5 equatorial; S8 on C7 equatorial; N10 on C9 equatorial	1.0
3	S4-C5-N6-H20 73°; C5-C7-S8-H23 -140°; C7-C9-N10-C11 -170°; C1 on C2 axial; N6 on C5 equatorial; S8 on C7 equatorial; N10 on C9 equatorial	3.7
4	S4-C5-N6-H20 69°; C5-C7-S8-H23 -45°; C7-C9-N10-C11 172°; C1 on C2 equatorial; N6 on C5 axial; S8 on C7 axial; N10 on C9 axial; hydrogen bond N6-H···N10 2.15 Å	4.6
5	S4-C5-N6-H20 -175°; C5-C7-S8-H23 -136°; C7-C9-N10-C11 55°; C1 on C2 axial; N6 on C5 equatorial; S8 on C7 equatorial; N10 on C9 equatorial	4.7